# Conformers (calculated, gas phase, atoms numbered as in the SMILES, hydrogens last, machine-learned potential, ±0.4 kJ/mol)

## COC(=O)[C@]12NCC[C@@]1(NO)CC[C@@H]2C(C)=O

conformer: shape | relative energy (kJ/mol)
1: C1-O2-C3-O4 2°; O2-C3-C5-N6 -176°; C8-C9-N10-O11 -68°; C9-N10-O11-H27 121°; C13-C14-C15-C16 174° | 0.00
2: C1-O2-C3-O4 2°; O2-C3-C5-N6 -149°; C8-C9-N10-O11 56°; C9-N10-O11-H27 126°; C13-C14-C15-C16 -173°; hydrogen bond N6-H···O4 2.21 Å | 5.51
3: C1-O2-C3-O4 -3°; O2-C3-C5-N6 16°; C8-C9-N10-O11 157°; C9-N10-O11-H27 94°; C13-C14-C15-C16 -177°; hydrogen bond O11-H···O4 2.02 Å | 5.65
4: C1-O2-C3-O4 -2°; O2-C3-C5-N6 175°; C8-C9-N10-O11 -61°; C9-N10-O11-H27 123°; C13-C14-C15-C16 -26° | 13.43
5: C1-O2-C3-O4 -2°; O2-C3-C5-N6 17°; C8-C9-N10-O11 57°; C9-N10-O11-H27 123°; C13-C14-C15-C16 18° | 16.79

## O[C@H](CCF)[C@H](O)c1ccncc1

1: H14-O1-C2-C3 171°; O1-C2-C3-C4 -54°; C2-C3-C4-F5 -71°; O1-C2-C6-O7 -55°; C2-C6-O7-H21 172°; hydrogen bond O1-H···O7 2.15 Å | 0.00
2: H14-O1-C2-C3 -50°; O1-C2-C3-C4 73°; C2-C3-C4-F5 -58°; O1-C2-C6-O7 -53°; C2-C6-O7-H21 43°; hydrogen bond O7-H···O1 2.09 Å | 0.83
3: H14-O1-C2-C3 174°; O1-C2-C3-C4 62°; C2-C3-C4-F5 65°; O1-C2-C6-O7 -57°; C2-C6-O7-H21 175° | 2.45
4: H14-O1-C2-C3 42°; O1-C2-C3-C4 -68°; C2-C3-C4-F5 56°; O1-C2-C6-O7 -51°; C2-C6-O7-H21 41°; hydrogen bond O7-H···O1 2.12 Å | 5.10
5: H14-O1-C2-C3 -44°; O1-C2-C3-C4 74°; C2-C3-C4-F5 -59°; O1-C2-C6-O7 -165°; C2-C6-O7-H21 69° | 9.72

## O[C@@H](CCF)[C@H](O)c1ccncc1

1: H14-O1-C2-C3 42°; O1-C2-C3-C4 -71°; C2-C3-C4-F5 60°; O1-C2-C6-O7 -59°; C2-C6-O7-H21 48°; hydrogen bond O7-H···O1 2.21 Å | 0.00
2: H14-O1-C2-C3 176°; O1-C2-C3-C4 68°; C2-C3-C4-F5 76°; O1-C2-C6-O7 -175°; C2-C6-O7-H21 80° | 6.31
3: H14-O1-C2-C3 -180°; O1-C2-C3-C4 -65°; C2-C3-C4-F5 -66°; O1-C2-C6-O7 56°; C2-C6-O7-H21 -173° | 6.42
4: H14-O1-C2-C3 -100°; O1-C2-C3-C4 52°; C2-C3-C4-F5 73°; O1-C2-C6-O7 -50°; C2-C6-O7-H21 -66°; hydrogen bond O1-H···O7 2.14 Å | 7.05
5: H14-O1-C2-C3 45°; O1-C2-C3-C4 -72°; C2-C3-C4-F5 60°; O1-C2-C6-O7 -179°; C2-C6-O7-H21 -174° | 10.01

## Nc1ccc(S(=O)(=O)[C@H]2CC[C@H](C=O)CCCS2)c(S)c1

1: H22-N1-C2-C3 160°; C4-C5-S6-O7 -139°; C5-S6-C9-C10 174°; C11-C12-C13-O14 -127°; C5-C19-S20-H39 -28° | 0.00
2: H22-N1-C2-C3 160°; C4-C5-S6-O7 -7°; C5-S6-C9-C10 165°; C11-C12-C13-O14 -124°; C5-C19-S20-H39 -29° | 0.21
3: H22-N1-C2-C3 -159°; C4-C5-S6-O7 -138°; C5-S6-C9-C10 171°; C11-C12-C13-O14 -1°; C5-C19-S20-H39 -29° | 3.57
4: H22-N1-C2-C3 -24°; C4-C5-S6-O7 29°; C5-S6-C9-C10 176°; C11-C12-C13-O14 -2°; C5-C19-S20-H39 10° | 9.36
5: H22-N1-C2-C3 24°; C4-C5-S6-O7 -157°; C5-S6-C9-C10 -71°; C11-C12-C13-O14 -132°; C5-C19-S20-H39 -4° | 12.41

## C=C(C)C(C)=C=O

1: C1-C2-C4-C5 0° | 0.00
2: C1-C2-C4-C5 152° | 14.10

## COC(=O)[C@]12[C@H](N(CN)C(=O)N(C)c3csnn3)CCC[C@@H]1[C@H]2F

1: C1-O2-C3-O4 -1°; O2-C3-C5-C6 171°; C5-C6-N7-C8 168°; C6-N7-C8-N9 -85°; N7-C8-N9-H31 55°; C3 on C5 axial; C23 on C5 equatorial; N7 on C6 equatorial; C23 on C22 equatorial | 0.00
2: C1-O2-C3-O4 0°; O2-C3-C5-C6 -26°; C5-C6-N7-C8 -103°; C6-N7-C8-N9 -122°; N7-C8-N9-H31 -81°; C3 on C5 axial; C23 on C5 equatorial; N7 on C6 equatorial; C23 on C22 equatorial | 4.75
3: C1-O2-C3-O4 0°; O2-C3-C5-C6 -18°; C5-C6-N7-C8 -166°; C6-N7-C8-N9 -51°; N7-C8-N9-H31 -63°; C3 on C5 axial; C23 on C5 equatorial; N7 on C6 equatorial; C23 on C22 equatorial | 6.35
4: C1-O2-C3-O4 0°; O2-C3-C5-C6 -106°; C5-C6-N7-C8 -164°; C6-N7-C8-N9 -54°; N7-C8-N9-H31 -70°; C3 on C5 axial; C23 on C5 equatorial; N7 on C6 equatorial; C23 on C22 equatorial | 12.28
5: C1-O2-C3-O4 -1°; O2-C3-C5-C6 -21°; C5-C6-N7-C8 67°; C6-N7-C8-N9 -82°; N7-C8-N9-H31 74°; C3 on C5 axial; C23 on C5 equatorial; N7 on C6 equatorial; C23 on C22 equatorial | 16.67